Conformers, computed (isolated molecules, atoms numbered as in the SMILES, hydrogens last, ±0.1 kcal/mol):

N=C(CF)Oc1ccccc1

conformer	shape	ΔE (kcal/mol)
1	N1-C2-C3-F4 1°; N1-C2-O5-C6 -2°; C2-O5-C6-C7 -65°	0.00
2	N1-C2-C3-F4 0°; N1-C2-O5-C6 179°; C2-O5-C6-C7 -92°	4.72

CCO[C@H]1CC[C@H](C#N)O1

conformer	shape	ΔE (kcal/mol)
1	C1-C2-O3-C4 180°; C2-O3-C4-C5 178°	0.00
2	C1-C2-O3-C4 -177°; C2-O3-C4-C5 178°	0.83
3	C1-C2-O3-C4 -85°; C2-O3-C4-C5 177°	1.14
4	C1-C2-O3-C4 98°; C2-O3-C4-C5 -180°	1.22

CCO[C@H]1CC[C@@H](C#N)O1

conformer	shape	ΔE (kcal/mol)
1	C1-C2-O3-C4 176°; C2-O3-C4-C5 -177°	0.00
2	C1-C2-O3-C4 -80°; C2-O3-C4-C5 -176°	1.38
3	C1-C2-O3-C4 92°; C2-O3-C4-C5 176°	1.55
4	C1-C2-O3-C4 -82°; C2-O3-C4-C5 179°	2.54

CC[C@H](NC(C)=O)NC(=O)c1ccccc1

conformer	shape	ΔE (kcal/mol)
1	C1-C2-C3-N4 -58°; C2-C3-N4-C5 -71°; C3-N4-C5-C6 -173°; C2-C3-N8-C9 -158°; C3-N8-C9-O10 9°	0.00
2	C1-C2-C3-N4 -171°; C2-C3-N4-C5 -72°; C3-N4-C5-C6 -172°; C2-C3-N8-C9 -155°; C3-N8-C9-O10 9°	0.14
3	C1-C2-C3-N4 -60°; C2-C3-N4-C5 -74°; C3-N4-C5-C6 -178°; C2-C3-N8-C9 -110°; C3-N8-C9-O10 1°; hydrogen bond N8-H···O7 2.18 Å	0.55
4	C1-C2-C3-N4 64°; C2-C3-N4-C5 -89°; C3-N4-C5-C6 -179°; C2-C3-N8-C9 -119°; C3-N8-C9-O10 10°; hydrogen bond N8-H···O7 2.06 Å	2.05
5	C1-C2-C3-N4 65°; C2-C3-N4-C5 -89°; C3-N4-C5-C6 -176°; C2-C3-N8-C9 -116°; C3-N8-C9-O10 5°; hydrogen bond N8-H···O7 2.03 Å	2.21

C#CC/C=C\[C@H](C#CC)C=O

conformer	shape	ΔE (kcal/mol)
1	C2-C3-C4-C5 129°; C4-C5-C6-C7 -163°; C5-C6-C10-O11 -104°	0.00
2	C2-C3-C4-C5 -141°; C4-C5-C6-C7 -160°; C5-C6-C10-O11 -108°	0.43
3	C2-C3-C4-C5 -150°; C4-C5-C6-C7 -158°; C5-C6-C10-O11 -107°	0.49
4	C2-C3-C4-C5 -130°; C4-C5-C6-C7 -67°; C5-C6-C10-O11 -7°	0.76
5	C2-C3-C4-C5 124°; C4-C5-C6-C7 -120°; C5-C6-C10-O11 -8°	1.24

Cc1ccc(/C=N/C[Si](C)(C)C)cc1

conformer	shape	ΔE (kcal/mol)
1	C4-C5-C6-N7 1°; C6-N7-C8-Si9 -106°; N7-C8-Si9-C10 64°	0.00
2	C4-C5-C6-N7 1°; C6-N7-C8-Si9 108°; N7-C8-Si9-C10 -178°	0.00
3	C4-C5-C6-N7 -179°; C6-N7-C8-Si9 109°; N7-C8-Si9-C10 -61°	0.03
4	C4-C5-C6-N7 180°; C6-N7-C8-Si9 -108°; N7-C8-Si9-C10 -61°	0.03
5	C4-C5-C6-N7 179°; C6-N7-C8-Si9 -107°; N7-C8-Si9-C10 176°	0.10